Calculated electron affinities of radicals (gas phase, 298.15 K, ±0.4 kcal/mol):

radical,anion,electron affinity (kcal/mol)
[NH]C(=N)C[SiH3],N=C([NH-])C[SiH3],51.0
[NH]C(=N)CC1CO1,N=C([NH-])CC1CO1,53.1
N=C(N)C[O],N=C(N)C[O-],56.9
[NH]C(=N)CC=O,N=C([NH-])CC=O,58.2
[NH]C(=N)CC(F)F,N=C([NH-])CC(F)F,58.4
[NH]C(=N)CO,N=C([NH-])CO,58.4
N=C(N)[CH]C=O,N=C(N)[CH-]C=O,59.8
N=C(S)CCC[O],N=C(S)CCC[O-],60.1
[NH]C(=N)C[N+](=O)[O-],N=C([NH-])C[N+](=O)[O-],63.4
N=C(O)C[S],N=C(O)C[S-],64.3
N=C([O])CS,N=C([O-])CS,67.3
N=C([O])Cc1ccco1,N=C([O-])Cc1ccco1,69.8
N=C([O])CC1CO1,N=C([O-])CC1CO1,70.9
N=C([S])CCCO,N=C([S-])CCCO,71.9
N=C([O])CC(F)(F)F,N=C([O-])CC(F)(F)F,76.1
N=C([O])C[N+](=O)[O-],N=C([O-])C[N+](=O)[O-],82.8